## Conformers of CC(=O)N[C@H]1O[C@H]2[C@@](Cl)(C(N)=O)S[C@@]2(Cl)[C@@]1(F)NO, computed (gas phase, atoms numbered as in the SMILES, hydrogens last, from a machine-learned potential, ±0.1 kcal/mol)

conformer: shape | relative energy (kcal/mol)
1: C1-C2-N4-C5 -176°; C2-N4-C5-O6 156°; C7-C8-C10-N11 -90°; C8-C10-N11-H26 178°; C14-C16-N18-O19 -170°; hydrogen bond N4-H···O12 1.89 Å; hydrogen bond O19-H···O3 1.76 Å | 0.00
2: C1-C2-N4-C5 -179°; C2-N4-C5-O6 159°; C7-C8-C10-N11 -91°; C8-C10-N11-H26 179°; C14-C16-N18-O19 -65°; hydrogen bond N4-H···O12 1.91 Å; hydrogen bond N18-H···O3 2.17 Å | 2.25
3: C1-C2-N4-C5 -175°; C2-N4-C5-O6 157°; C7-C8-C10-N11 -90°; C8-C10-N11-H26 -13°; C14-C16-N18-O19 -70°; hydrogen bond N4-H···O12 1.91 Å; hydrogen bond N18-H···O3 2.21 Å | 2.39
4: C1-C2-N4-C5 -173°; C2-N4-C5-O6 158°; C7-C8-C10-N11 -92°; C8-C10-N11-H26 -12°; C14-C16-N18-O19 12°; hydrogen bond N4-H···O12 1.88 Å; hydrogen bond N18-H···O3 2.06 Å | 4.14
5: C1-C2-N4-C5 -177°; C2-N4-C5-O6 112°; C7-C8-C10-N11 -108°; C8-C10-N11-H26 177°; C14-C16-N18-O19 -52°; hydrogen bond N4-H···O12 2.00 Å; hydrogen bond N18-H···O12 2.21 Å | 5.64